Reaction enthalpies from bond strengths, calculated (isolated molecules, 298.15 K, bond dissociation enthalpies in kJ/mol, machine-learned potential, ±2 kJ/mol)

CN(C(=O)c1cnc(C=O)nn1)c1nnon1 + hydrogen, [H][H] → CN(C=O)c1nnon1 + O=Cc1nccnn1; broken C-C in CN(C(=O)c1cnc(C=O)nn1)c1nnon1 395.4, H-H in hydrogen, [H][H] 435.4; formed C-H in CN(C=O)c1nnon1 404.6, C-H in O=Cc1nccnn1 458.8; ΔH 830.8 - 863.4 = -32.6 kJ/mol

CSCC(C)C(C)C + water, O → 2-propanol, CC(C)O + CCCSC; broken C-C in CSCC(C)C(C)C 349.2, O-H in water, O 496.4; formed C-O in 2-propanol, CC(C)O 398.9, C-H in CCCSC 406.8; ΔH 845.6 - 805.7 = 39.9 kJ/mol

COCC(=O)C(C)=O + hydrogen peroxide, OO → COCC(=O)C(=O)O + methanol, CO; broken C-C in COCC(=O)C(C)=O 347.9, O-O in hydrogen peroxide, OO 209.5; formed C-O in COCC(=O)C(=O)O 443.5, C-O in methanol, CO 384.1; ΔH 557.4 - 827.6 = -270.2 kJ/mol

CC(=O)CC(=O)NCCO + bromine, BrBr → CC(=O)Br + O=C(CBr)NCCO; broken C-C in CC(=O)CC(=O)NCCO 340.4, Br-Br in bromine, BrBr 192.5; formed C-Br in CC(=O)Br 290.0, C-Br in O=C(CBr)NCCO 277.0; ΔH 532.9 - 567.0 = -34.1 kJ/mol

N#CCC=CC(O)CCl + ammonia, N → hydroxylamine, NO + N#CCC=CCCCl; broken O-C in N#CCC=CC(O)CCl 349.2, N-H in ammonia, N 448.6; formed O-N in hydroxylamine, NO 265.9, C-H in N#CCC=CCCCl 361.7; ΔH 797.8 - 627.6 = 170.2 kJ/mol